Proton affinities (computed, isolated molecules, 298.15 K, ±0.4 kcal/mol):

**O=[N+]([O-])c1ncco1**

ion formed	atom	proton affinity (kcal/mol)
O=[N+]([O-])c1[nH+]cco1	N	194.0

**CC(=O)C(O)S**

ion formed	atom	proton affinity (kcal/mol)
CC(=[OH+])C(O)S	O	196.0
CC(=O)C([OH2+])S	O	188.8
CC(=O)C(O)[SH2+]	S	183.9